**Conformers, computed (isolated molecules, atoms numbered as in the SMILES, hydrogens last, from a machine-learned potential, ±0.4 kJ/mol)**

NCC[SiH2]C(N)=O

conformer,shape,energy above the lowest (kJ/mol)
1,H8-N1-C2-C3 174°; N1-C2-C3-Si4 -76°; C2-C3-Si4-C5 68°; C3-Si4-C5-N6 -21°; Si4-C5-N6-H16 -5°; hydrogen bond N6-H···N1 2.02 Å,0.00
2,H8-N1-C2-C3 -69°; N1-C2-C3-Si4 -46°; C2-C3-Si4-C5 -41°; C3-Si4-C5-N6 136°; Si4-C5-N6-H16 -16°,4.40
3,H8-N1-C2-C3 69°; N1-C2-C3-Si4 -77°; C2-C3-Si4-C5 63°; C3-Si4-C5-N6 124°; Si4-C5-N6-H16 -3°; hydrogen bond N1-H···O7 2.08 Å,9.00
4,H8-N1-C2-C3 -63°; N1-C2-C3-Si4 -179°; C2-C3-Si4-C5 -63°; C3-Si4-C5-N6 140°; Si4-C5-N6-H16 180°,11.58
5,H8-N1-C2-C3 57°; N1-C2-C3-Si4 177°; C2-C3-Si4-C5 -61°; C3-Si4-C5-N6 141°; Si4-C5-N6-H16 -179°,11.70

CS(=O)(=O)C[C@]12CCNCC[C@H]3CC[C@]31COC2

conformer,shape,energy above the lowest (kJ/mol)
1,C1-S2-C5-C6 -166°; S2-C5-C6-C7 -41°,0.00
2,C1-S2-C5-C6 -165°; S2-C5-C6-C7 -42°,11.17
3,C1-S2-C5-C6 67°; S2-C5-C6-C7 172°,13.46
4,C1-S2-C5-C6 -163°; S2-C5-C6-C7 -39°; hydrogen bond N9-H···O4 2.18 Å,14.76
5,C1-S2-C5-C6 -84°; S2-C5-C6-C7 -82°,22.15

CS(=O)(=O)C[C@]12CCNCC[C@H]3CC[C@@]31COC2

conformer,shape,energy above the lowest (kJ/mol)
1,C1-S2-C5-C6 -158°; S2-C5-C6-C7 -53°,0.00
2,C1-S2-C5-C6 -91°; S2-C5-C6-C7 51°; hydrogen bond N9-H···O17 2.23 Å,2.05
3,C1-S2-C5-C6 -176°; S2-C5-C6-C7 -64°,2.78
4,C1-S2-C5-C6 -165°; S2-C5-C6-C7 -60°,3.41
5,C1-S2-C5-C6 -158°; S2-C5-C6-C7 -60°,4.96

CS(=O)(=O)C[C@]12CCNCC[C@@H]3CC[C@@]31COC2

conformer,shape,energy above the lowest (kJ/mol)
1,C1-S2-C5-C6 -162°; S2-C5-C6-C7 -56°,0.00
2,C1-S2-C5-C6 -166°; S2-C5-C6-C7 -52°,0.16
3,C1-S2-C5-C6 -166°; S2-C5-C6-C7 -50°,3.97
4,C1-S2-C5-C6 -155°; S2-C5-C6-C7 -50°,5.80
5,C1-S2-C5-C6 -164°; S2-C5-C6-C7 -48°,6.74

COc1ccc(COCOc2ccccc2)cc1

conformer,shape,energy above the lowest (kJ/mol)
1,C1-O2-C3-C4 180°; C5-C6-C7-O8 -66°; C6-C7-O8-C9 -60°; C7-O8-C9-O10 -61°; O8-C9-O10-C11 -74°,0.00
2,C1-O2-C3-C4 178°; C5-C6-C7-O8 -63°; C6-C7-O8-C9 -64°; C7-O8-C9-O10 -64°; O8-C9-O10-C11 -75°,0.18
3,C1-O2-C3-C4 0°; C5-C6-C7-O8 -69°; C6-C7-O8-C9 -60°; C7-O8-C9-O10 -59°; O8-C9-O10-C11 -72°,0.75
4,C1-O2-C3-C4 176°; C5-C6-C7-O8 -113°; C6-C7-O8-C9 61°; C7-O8-C9-O10 61°; O8-C9-O10-C11 74°,0.96
5,C1-O2-C3-C4 179°; C5-C6-C7-O8 -76°; C6-C7-O8-C9 -178°; C7-O8-C9-O10 66°; O8-C9-O10-C11 72°,3.73

N[C@]1(CCCc2cccnc2)CCCCc2ccn(C(=O)O)c21

conformer,shape,energy above the lowest (kJ/mol)
1,H24-N1-C2-C3 60°; N1-C2-C3-C4 -53°; C2-C3-C4-C5 101°; C3-C4-C5-C6 69°; C4-C5-C6-C7 -104°; hydrogen bond O22-H···N1 1.55 Å,0.00
2,H24-N1-C2-C3 180°; N1-C2-C3-C4 178°; C2-C3-C4-C5 -179°; C3-C4-C5-C6 -66°; C4-C5-C6-C7 99°; hydrogen bond N1-H···O21 2.08 Å,15.98
3,H24-N1-C2-C3 -46°; N1-C2-C3-C4 -55°; C2-C3-C4-C5 178°; C3-C4-C5-C6 -178°; C4-C5-C6-C7 84°; hydrogen bond N1-H···O21 1.97 Å,22.41
4,H24-N1-C2-C3 -179°; N1-C2-C3-C4 -28°; C2-C3-C4-C5 -62°; C3-C4-C5-C6 -175°; C4-C5-C6-C7 89°; hydrogen bond N1-H···O21 1.99 Å,25.73
5,H24-N1-C2-C3 179°; N1-C2-C3-C4 -56°; C2-C3-C4-C5 -91°; C3-C4-C5-C6 -55°; C4-C5-C6-C7 -61°; hydrogen bond N1-H···O21 1.96 Å,28.66